Conformers, computed (gas phase, atoms numbered as in the SMILES, hydrogens last, ±0.004 eV)

N#Cn1nnc(CCS)n1

conformer	shape	energy above the lowest (eV)
1	N5-C6-C7-C8 -56°; C6-C7-C8-S9 -58°; C7-C8-S9-H15 -62°	0.000
2	N5-C6-C7-C8 -44°; C6-C7-C8-S9 -62°; C7-C8-S9-H15 77°	0.003
3	N5-C6-C7-C8 -127°; C6-C7-C8-S9 59°; C7-C8-S9-H15 63°	0.020
4	N5-C6-C7-C8 70°; C6-C7-C8-S9 -175°; C7-C8-S9-H15 -66°	0.021
5	N5-C6-C7-C8 -76°; C6-C7-C8-S9 -179°; C7-C8-S9-H15 -68°	0.024

N#Cn1nnc(NS(=O)(=O)[C@]2(CN)CCNC2)n1

conformer	shape	energy above the lowest (eV)
1	N5-C6-N7-S8 -159°; C6-N7-S8-O9 -74°; N7-S8-C11-C12 180°; S8-C11-C12-N13 -75°; C11-C12-N13-H22 66°; hydrogen bond N7-H···N16 1.87 Å; hydrogen bond N13-H···O9 2.26 Å	0.000
2	N5-C6-N7-S8 138°; C6-N7-S8-O9 -12°; N7-S8-C11-C12 -60°; S8-C11-C12-N13 -172°; C11-C12-N13-H22 155°	0.011
3	N5-C6-N7-S8 -54°; C6-N7-S8-O9 -9°; N7-S8-C11-C12 -60°; S8-C11-C12-N13 -172°; C11-C12-N13-H22 154°	0.027
4	N5-C6-N7-S8 58°; C6-N7-S8-O9 137°; N7-S8-C11-C12 71°; S8-C11-C12-N13 -178°; C11-C12-N13-H22 89°	0.030
5	N5-C6-N7-S8 4°; C6-N7-S8-O9 32°; N7-S8-C11-C12 60°; S8-C11-C12-N13 -79°; C11-C12-N13-H22 -84°	0.064

N#Cn1nnc(O)n1

conformer	shape	energy above the lowest (eV)
1	N5-C6-O7-H9 0°	0.000
2	N5-C6-O7-H9 -180°	0.019

N#Cn1nnc(OCCCO[C@]23CCCC[C@@H]2CNCC3)n1

conformer	shape	energy above the lowest (eV)
1	N5-C6-O7-C8 -176°; C6-O7-C8-C9 172°; O7-C8-C9-C10 -62°; C8-C9-C10-O11 -60°; C9-C10-O11-C12 169°; O11 on C12 axial; C21 on C12 equatorial; C18 on C17 equatorial; O11 on C12 axial; C13 on C12 equatorial; C16 on C17 equatorial	0.000
2	N5-C6-O7-C8 -179°; C6-O7-C8-C9 -70°; O7-C8-C9-C10 -49°; C8-C9-C10-O11 78°; C9-C10-O11-C12 157°; O11 on C12 axial; C21 on C12 equatorial; C18 on C17 equatorial; O11 on C12 axial; C13 on C12 equatorial; C16 on C17 equatorial	0.054
3	N5-C6-O7-C8 180°; C6-O7-C8-C9 -179°; O7-C8-C9-C10 -64°; C8-C9-C10-O11 -176°; C9-C10-O11-C12 -177°; O11 on C12 axial; C21 on C12 equatorial; C18 on C17 equatorial; O11 on C12 axial; C13 on C12 equatorial; C16 on C17 equatorial	0.109
4	N5-C6-O7-C8 -7°; C6-O7-C8-C9 -75°; O7-C8-C9-C10 -57°; C8-C9-C10-O11 -164°; C9-C10-O11-C12 -76°; O11 on C12 axial; C21 on C12 equatorial; C18 on C17 equatorial; O11 on C12 axial; C13 on C12 equatorial; C16 on C17 equatorial	0.299
5	N5-C6-O7-C8 -175°; C6-O7-C8-C9 160°; O7-C8-C9-C10 -60°; C8-C9-C10-O11 -59°; C9-C10-O11-C12 156°; O11 on C12 axial; C21 on C12 equatorial; C18 on C17 equatorial; O11 on C12 axial; C13 on C12 equatorial; C16 on C17 equatorial	0.316